## Conformers of CC(=O)c1cccc(/N=C\[C@@H]2CCCNCN2)c1, computed (isolated molecules, atoms numbered as in the SMILES, hydrogens last, machine-learned potential, ±0.1 kcal/mol)

| conformer | shape | energy above the lowest (kcal/mol) |
| --- | --- | --- |
| 1 | C1-C2-C4-C5 -4°; C7-C8-N9-C10 -112°; N9-C10-C11-C12 -105° | 0.00 |
| 2 | C1-C2-C4-C5 178°; C7-C8-N9-C10 132°; N9-C10-C11-C12 -132° | 0.07 |
| 3 | C1-C2-C4-C5 -180°; C7-C8-N9-C10 -95°; N9-C10-C11-C12 -97° | 0.49 |
| 4 | C1-C2-C4-C5 -179°; C7-C8-N9-C10 -59°; N9-C10-C11-C12 -127° | 0.60 |
| 5 | C1-C2-C4-C5 3°; C7-C8-N9-C10 120°; N9-C10-C11-C12 -114° | 1.05 |